# Bond dissociation enthalpy by substituent, computed (gas phase, 298.15 K, ±0.5 kcal/mol)

substituent: molecule, product, bond dissociation enthalpy (kcal/mol)
fluoro: COC(CF)(CF)OC, C[O] + CO[C](CF)CF, 85.5
carboxy: COC(CF)(CC(=O)O)OC, C[O] + CO[C](CF)CC(=O)O, 85.9
4-methylphenyl: COC(CF)(Cc1ccc(C)cc1)OC, C[O] + CO[C](CF)Cc1ccc(C)cc1, 88.6
H: COC(C)(CF)OC, C[O] + CO[C](C)CF, 87.8
fluoromethyl: COC(CF)(CCF)OC, C[O] + CO[C](CF)CCF, 86.4
methylsulfonyl: COC(CF)(CS(C)(=O)=O)OC, C[O] + CO[C](CF)CS(C)(=O)=O, 83.1